Conformers of N#C/C=C\c1nc(F)c(S)n1C(F)(F)F, computed (gas phase, atoms numbered as in the SMILES, hydrogens last, machine-learned potential, ±0.004 eV)

{"conformer": "1", "shape": "C3-C4-C5-N6 -18°; C7-C9-S10-H18 -103°; C9-N11-C12-F13 60°", "relative_energy_ev": 0.000}
{"conformer": "2", "shape": "C3-C4-C5-N6 -4°; C7-C9-S10-H18 103°; C9-N11-C12-F13 -66°", "relative_energy_ev": 0.000}
{"conformer": "3", "shape": "C3-C4-C5-N6 8°; C7-C9-S10-H18 -112°; C9-N11-C12-F13 -4°", "relative_energy_ev": 0.019}
{"conformer": "4", "shape": "C3-C4-C5-N6 3°; C7-C9-S10-H18 0°; C9-N11-C12-F13 -120°", "relative_energy_ev": 0.020}
{"conformer": "5", "shape": "C3-C4-C5-N6 126°; C7-C9-S10-H18 -104°; C9-N11-C12-F13 -68°", "relative_energy_ev": 0.052}